Deprotonation enthalpies (computed, gas phase, 298.15 K, machine-learned potential, ±0.02 eV)

C#CC(O)=CC(C)=O:

{"ion_formed": "C#CC([O-])=CC(C)=O", "atom": "O", "deprotonation_enthalpy_ev": 14.639}
{"ion_formed": "[C-]#CC(O)=CC(C)=O", "atom": "C", "deprotonation_enthalpy_ev": 15.487}

COc1nccc(NC(C)=O)n1:

{"ion_formed": "COc1nccc([N-]C(C)=O)n1", "atom": "N", "deprotonation_enthalpy_ev": 14.872}
{"ion_formed": "[CH2-]C(=O)Nc1ccnc(OC)n1", "atom": "C", "deprotonation_enthalpy_ev": 15.531}

ON=Cc1cncc2ncnnc12:

{"ion_formed": "[O-]N=Cc1cncc2ncnnc12", "atom": "O", "deprotonation_enthalpy_ev": 14.660}